## Bonds broken and formed, calculated (gas phase, 298.15 K, bond dissociation enthalpies in kcal/mol, machine-learned potential, ±0.6 kcal/mol)

C=CC1CC(=O)N(Cc2ccccc2)C1 + hydrogen fluoride (F) → C=CF + O=C1CCCN1Cc1ccccc1: ΔH 13.0 kcal/mol
  broken: C-C in C=CC1CC(=O)N(Cc2ccccc2)C1 98.9, F-H in hydrogen fluoride (F) 136.3
  formed: C-F in C=CF 124.1, C-H in O=C1CCCN1Cc1ccccc1 98.1

C=CC1CC(=O)N(N)C1 + chlorine (ClCl) → vinyl chloride (C=CCl) + NN1CC(Cl)CC1=O: ΔH -20.0 kcal/mol
  broken: C-C in C=CC1CC(=O)N(N)C1 99.1, Cl-Cl in chlorine (ClCl) 57.8
  formed: C-Cl in vinyl chloride (C=CCl) 94.6, C-Cl in NN1CC(Cl)CC1=O 82.3